Calculated geometry and vibrations of CN(C)[C@@H]1c2csnc2[C@@H]1P(C)C, C9H15N2PS (isolated molecules, Å, at the energy minimum)

28
CN(C)[C@@H]1c2csnc2[C@@H]1P(C)C
C 1.998 -1.771 -0.586
N 1.583 -0.381 -0.452
C 2.613 0.496 -0.982
C 0.336 -0.175 -1.150
C -0.255 1.234 -1.141
C -0.296 2.574 -1.384
S -1.861 3.109 -0.890
N -2.444 1.631 -0.383
C -1.464 0.785 -0.591
C -0.992 -0.642 -0.402
P -0.817 -1.216 1.356
C -2.613 -1.227 1.750
C -0.348 0.336 2.214
H 2.908 -1.932 -0.011
H 2.194 -2.038 -1.636
H 1.225 -2.427 -0.191
H 3.543 0.322 -0.445
H 2.322 1.535 -0.841
H 2.796 0.323 -2.054
H 0.375 -0.583 -2.174
H 0.424 3.265 -1.793
H -1.563 -1.403 -0.938
H -2.737 -1.408 2.817
H -3.105 -2.037 1.212
H -3.089 -0.280 1.490
H -0.376 0.144 3.287
H -1.025 1.159 1.985
H 0.668 0.605 1.935

Vibrational wavenumbers, cm⁻¹: 64, 76, 77, 98, 130, 152, 186, 217, 234, 244, 254, 268, 282, 314, 347, 359, 393, 453, 479, 552, 627, 660, 687, 711, 727, 769, 790, 796, 822, 840, 868, 878, 923, 930, 947, 974, 1043, 1068, 1113, 1126, 1147, 1165, 1181, 1197, 1227, 1262, 1311, 1316, 1329, 1348, 1392, 1440, 1465, 1469, 1473, 1479, 1486, 1494, 1498, 1502, 1509, 1516, 1566, 2929, 2941, 2946, 3025, 3029, 3072, 3083, 3087, 3113, 3116, 3123, 3130, 3136, 3142, 3238
Zero-point energy: 143.5 kcal/mol
Entropy at 298.15 K (vibrations below 60 cm^-1 counted as 60): 497.3 J/(mol K)
Rotational constants (GHz): 0.780, 0.598, 0.393